# Calculated conformers (gas phase, atoms numbered as in the SMILES, hydrogens last, machine-learned potential, ±0.004 eV)

## NN[C@@H]1CSCCCN1

conformer: shape | relative energy (eV)
- 1: H10-N1-N2-C3 84°; N1-N2-C3-C4 174° | 0.000
- 2: H10-N1-N2-C3 95°; N1-N2-C3-C4 -57° | 0.043
- 3: H10-N1-N2-C3 -160°; N1-N2-C3-C4 74° | 0.057
- 4: H10-N1-N2-C3 -92°; N1-N2-C3-C4 72° | 0.068
- 5: H10-N1-N2-C3 38°; N1-N2-C3-C4 -164° | 0.098

## NN[C@@H]1CSCN[C@@H]1C(N)=O

- 1: H12-N1-N2-C3 -154°; N1-N2-C3-C4 -50°; N7-C8-C9-N10 -123°; C8-C9-N10-H22 174°; N2 on C3 axial; C9 on C8 equatorial | 0.000
- 2: H12-N1-N2-C3 -84°; N1-N2-C3-C4 86°; N7-C8-C9-N10 27°; C8-C9-N10-H22 -7°; N2 on C3 axial; C9 on C8 equatorial; hydrogen bond N2-H···O11 2.28 Å | 0.060
- 3: H12-N1-N2-C3 -36°; N1-N2-C3-C4 -62°; N7-C8-C9-N10 20°; C8-C9-N10-H22 179°; hydrogen bond N2-H···O11 2.22 Å | 0.155
- 4: H12-N1-N2-C3 149°; N1-N2-C3-C4 -154°; N7-C8-C9-N10 -26°; C8-C9-N10-H22 174°; N2 on C3 axial; C9 on C8 equatorial | 0.220